Computed conformers (isolated molecules, atoms numbered as in the SMILES, hydrogens last, machine-learned potential, ±0.1 kcal/mol):

O=C(N[C@H]1CCCNC1)[C@H]1CCCC[C@@H]1C(=O)c1cnns1

conformer	shape	ΔE (kcal/mol)
1	O1-C2-N3-C4 -9°; C2-N3-C4-C5 162°; O1-C2-C10-C11 -58°; C14-C15-C16-O17 -98°; C15-C16-C18-C19 4°; N3 on C4 equatorial; C2 on C10 equatorial; C16 on C15 equatorial	0.00
2	O1-C2-N3-C4 -11°; C2-N3-C4-C5 162°; O1-C2-C10-C11 -48°; C14-C15-C16-O17 -90°; C15-C16-C18-C19 -174°; N3 on C4 equatorial; C2 on C10 equatorial; C16 on C15 equatorial	0.44
3	O1-C2-N3-C4 -7°; C2-N3-C4-C5 159°; O1-C2-C10-C11 -78°; C14-C15-C16-O17 -96°; C15-C16-C18-C19 -169°; N3 on C4 equatorial; C2 on C10 equatorial; C16 on C15 equatorial	0.54
4	O1-C2-N3-C4 -2°; C2-N3-C4-C5 -60°; O1-C2-C10-C11 -105°; C14-C15-C16-O17 -79°; C15-C16-C18-C19 -166°; N3 on C4 equatorial; C2 on C10 equatorial; C16 on C15 equatorial	1.89
5	O1-C2-N3-C4 3°; C2-N3-C4-C5 154°; O1-C2-C10-C11 69°; C14-C15-C16-O17 112°; C15-C16-C18-C19 3°; N3 on C4 equatorial; C2 on C10 equatorial; C16 on C15 equatorial	4.15

O=C(N[C@H]1CCCNC1)[C@@H]1CCCC[C@@H]1C(=O)c1cnns1

conformer	shape	ΔE (kcal/mol)
1	O1-C2-N3-C4 10°; C2-N3-C4-C5 74°; O1-C2-C10-C11 77°; C14-C15-C16-O17 -116°; C15-C16-C18-C19 12°; N3 on C4 axial; C2 on C10 axial; C16 on C15 equatorial	0.00
2	O1-C2-N3-C4 5°; C2-N3-C4-C5 146°; O1-C2-C10-C11 45°; C14-C15-C16-O17 144°; C15-C16-C18-C19 -17°; N3 on C4 equatorial; C2 on C10 axial; C16 on C15 equatorial	2.48
3	O1-C2-N3-C4 -1°; C2-N3-C4-C5 163°; O1-C2-C10-C11 162°; C14-C15-C16-O17 6°; C15-C16-C18-C19 156°; N3 on C4 equatorial; C2 on C10 axial; C16 on C15 equatorial	3.68
4	O1-C2-N3-C4 -2°; C2-N3-C4-C5 83°; O1-C2-C10-C11 -100°; C14-C15-C16-O17 -4°; C15-C16-C18-C19 169°	7.00
5	O1-C2-N3-C4 -9°; C2-N3-C4-C5 162°; O1-C2-C10-C11 -139°; C14-C15-C16-O17 -108°; C15-C16-C18-C19 5°; hydrogen bond N3-H···O17 2.16 Å	8.46

O=C(N[C@@H]1CCCNC1)[C@@H]1CCCC[C@@H]1C(=O)c1cnns1

conformer	shape	ΔE (kcal/mol)
1	O1-C2-N3-C4 -2°; C2-N3-C4-C5 -81°; O1-C2-C10-C11 160°; C14-C15-C16-O17 8°; C15-C16-C18-C19 -28°; N3 on C4 axial; C2 on C10 axial; C16 on C15 equatorial	0.00
2	O1-C2-N3-C4 -4°; C2-N3-C4-C5 -75°; O1-C2-C10-C11 172°; C14-C15-C16-O17 1°; C15-C16-C18-C19 -25°; N3 on C4 axial; C2 on C10 axial; C16 on C15 equatorial	0.08
3	O1-C2-N3-C4 -2°; C2-N3-C4-C5 -84°; O1-C2-C10-C11 131°; C14-C15-C16-O17 178°; C15-C16-C18-C19 -53°; N3 on C4 axial; C2 on C10 axial; C16 on C15 equatorial	0.52
4	O1-C2-N3-C4 13°; C2-N3-C4-C5 -114°; O1-C2-C10-C11 73°; C14-C15-C16-O17 -115°; C15-C16-C18-C19 13°; N3 on C4 axial; C2 on C10 axial; C16 on C15 equatorial	0.63
5	O1-C2-N3-C4 162°; C2-N3-C4-C5 -75°; O1-C2-C10-C11 102°; C14-C15-C16-O17 178°; C15-C16-C18-C19 -51°; N3 on C4 axial; C2 on C10 axial; C16 on C15 equatorial	3.87

O=C[C@H](CBr)C1CC1

conformer	shape	ΔE (kcal/mol)
1	O1-C2-C3-C4 2°; C2-C3-C4-Br5 170°; C2-C3-C6-C7 -76°	0.00
2	O1-C2-C3-C4 -140°; C2-C3-C4-Br5 61°; C2-C3-C6-C7 -81°	0.40
3	O1-C2-C3-C4 18°; C2-C3-C4-Br5 172°; C2-C3-C6-C7 52°	1.12
4	O1-C2-C3-C4 32°; C2-C3-C4-Br5 69°; C2-C3-C6-C7 49°	1.17
5	O1-C2-C3-C4 15°; C2-C3-C4-Br5 75°; C2-C3-C6-C7 167°	2.31

COC(=O)[C@H]1CCC[C@@H](SC)C1

conformer	shape	ΔE (kcal/mol)
1	C1-O2-C3-O4 -1°; O2-C3-C5-C6 166°; C8-C9-S10-C11 -167°; C3 on C5 equatorial; S10 on C9 equatorial	0.00
2	C1-O2-C3-O4 1°; O2-C3-C5-C6 74°; C8-C9-S10-C11 -174°; C3 on C5 equatorial; S10 on C9 equatorial	0.12
3	C1-O2-C3-O4 -1°; O2-C3-C5-C6 163°; C8-C9-S10-C11 -69°; C3 on C5 equatorial; S10 on C9 equatorial	0.19
4	C1-O2-C3-O4 1°; O2-C3-C5-C6 78°; C8-C9-S10-C11 -68°; C3 on C5 equatorial; S10 on C9 equatorial	0.25
5	C1-O2-C3-O4 -1°; O2-C3-C5-C6 158°; C8-C9-S10-C11 62°; C3 on C5 equatorial; S10 on C9 equatorial	0.48

C=CCNC(=O)NCCN

conformer	shape	ΔE (kcal/mol)
1	C1-C2-C3-N4 -119°; C2-C3-N4-C5 -77°; C3-N4-C5-O6 -9°; N4-C5-N7-C8 25°; C5-N7-C8-C9 -105°; hydrogen bond N4-H···N10 2.14 Å	0.00
2	C1-C2-C3-N4 -121°; C2-C3-N4-C5 -153°; C3-N4-C5-O6 12°; N4-C5-N7-C8 -167°; C5-N7-C8-C9 -180°	0.71
3	C1-C2-C3-N4 -127°; C2-C3-N4-C5 83°; C3-N4-C5-O6 160°; N4-C5-N7-C8 -169°; C5-N7-C8-C9 93°	1.31
4	C1-C2-C3-N4 -6°; C2-C3-N4-C5 86°; C3-N4-C5-O6 15°; N4-C5-N7-C8 -168°; C5-N7-C8-C9 73°	1.60
5	C1-C2-C3-N4 -120°; C2-C3-N4-C5 -163°; C3-N4-C5-O6 11°; N4-C5-N7-C8 -170°; C5-N7-C8-C9 -88°	2.06